**Computed geometry (gas phase, Å, at the energy minimum)**

O=C(/C=C/Cc1ccccc1)CO, C11H12O2:

25
O=C(/C=C/Cc1ccccc1)CO
H 2.328 -1.660 0.080
H 2.853 -0.004 0.219
C 1.137 -0.473 1.358
C 1.257 1.003 -1.665
C 1.963 -0.630 0.116
H -2.841 -0.191 1.992
H 0.478 -2.279 -1.443
O -2.852 0.571 3.906
H -0.773 -1.717 -3.496
H 1.828 1.767 -1.151
H 0.581 2.334 -3.204
C -0.849 0.046 2.689
C 0.500 -1.268 -1.829
C -0.135 -0.069 1.403
H -0.679 0.184 0.500
H -2.313 1.483 2.139
C 0.553 1.324 -2.820
O -0.347 -0.208 3.769
C -0.181 0.347 -3.482
H -0.727 0.594 -4.382
H -2.148 0.298 4.510
C -2.287 0.505 2.632
C -0.207 -0.951 -2.984
C 1.239 -0.295 -1.158
H 1.621 -0.710 2.300

Rotational constants (GHz): 1.539, 0.359, 0.325

CONC(=O)NC#N, C3H5N3O2:

13
CONC(=O)NC#N
N -0.073 1.048 0.355
H -0.058 -1.055 -0.904
C 1.963 0.141 0.931
H -0.088 2.056 0.269
H 2.213 1.003 1.546
O -2.300 1.017 -0.103
H 1.468 -0.615 1.538
C -2.017 -1.469 -1.279
C -1.228 0.483 -0.182
O 1.129 0.531 -0.161
H 2.863 -0.264 0.477
N -1.009 -0.772 -0.732
N -2.862 -2.103 -1.755

Rotational constants (GHz): 4.340, 1.220, 0.986

O=C(O)[C@H](O)C(=O)OCF, C4H5FO5:

15
O=C(O)[C@H](O)C(=O)OCF
H -1.783 -0.603 -0.108
C -0.884 0.562 -1.653
C -1.140 0.275 -0.159
H 2.345 -2.315 0.175
O -0.419 -0.250 -2.397
H 2.537 -0.664 0.903
C 0.166 -0.029 0.549
C 1.909 -1.543 0.798
H -1.611 2.222 -1.236
H -1.117 1.702 1.120
O -1.750 1.377 0.462
F 1.663 -2.053 2.034
O 0.683 -1.205 0.189
O -1.241 1.790 -2.024
O 0.642 0.734 1.347

Rotational constants (GHz): 2.627, 0.802, 0.668